Geometry and vibrations (calculated, gas phase, Å, at the energy minimum):

N=C(CCl)OCBr, C3H5BrClNO

12
N=C(CCl)OCBr
N 1.1305 -0.8160 0.3511
C 0.1300 -0.3292 -0.2334
C -0.3568 -0.5071 -1.6469
Cl 0.6124 -1.6776 -2.5494
O -0.7354 0.5157 0.3918
C -0.3927 0.8993 1.6900
Br 0.8712 2.3794 1.6857
H 1.6425 -1.4248 -0.2798
H -1.3870 -0.8505 -1.6374
H -0.3090 0.4464 -2.1651
H 0.0873 0.0952 2.2334
H -1.2929 1.2692 2.1600

Frequencies (harmonic, cm-1): 46, 69, 93, 209, 277, 340, 435, 535, 639, 653, 814, 876, 879, 958, 980, 1037, 1108, 1202, 1268, 1292, 1326, 1391, 1471, 1480, 1745, 3099, 3131, 3158, 3221, 3521
Zero-point energy: 53.3 kcal/mol
Entropy at 298.15 K (vibrations below 60 cm^-1 counted as 60): 384.5 J/(mol K)
Rotational constants (GHz): 4.501, 0.496, 0.485

CC(=O)/C=C(\O)OC(C)=O, C6H8O4

18
CC(=O)/C=C(\O)OC(C)=O
C 3.0612 1.1900 0.4530
C 1.9196 0.3935 1.0154
O 2.0136 -0.1066 2.1492
C 0.7414 0.2504 0.1982
C -0.3030 -0.4640 0.7064
O -0.2890 -1.0206 1.8875
O -1.5013 -0.7218 0.1231
C -1.8457 -0.3327 -1.1515
C -3.2387 -0.7995 -1.4315
O -1.1385 0.2772 -1.8956
H 3.3423 0.8029 -0.5254
H 2.7488 2.2253 0.3167
H 3.9078 1.1487 1.1303
H 0.6918 0.6888 -0.7784
H 0.6203 -0.7893 2.2645
H -3.3018 -1.8750 -1.2844
H -3.5047 -0.5373 -2.4485
H -3.9241 -0.3300 -0.7288

Frequencies (harmonic, cm-1): 18, 46, 70, 101, 141, 152, 209, 266, 318, 392, 423, 535, 579, 607, 632, 703, 729, 803, 890, 964, 975, 1009, 1014, 1053, 1068, 1072, 1179, 1234, 1305, 1380, 1400, 1411, 1472, 1479, 1485, 1486, 1490, 1652, 1693, 1842, 2875, 3051, 3069, 3122, 3145, 3168, 3187, 3302
Zero-point energy: 86.1 kcal/mol
Entropy at 298.15 K (vibrations below 60 cm^-1 counted as 60): 431.9 J/(mol K)
Rotational constants (GHz): 2.967, 0.737, 0.595

CC(=O)c1c(NN)cc(NC(=O)Nc2cnoc2)cc1C(N)=O, C13H14N6O4

37
CC(=O)c1c(NN)cc(NC(=O)Nc2cnoc2)cc1C(N)=O
C -4.0575 0.3868 2.5084
C -2.9698 1.4174 2.3267
O -3.0338 2.4533 2.9729
C -1.7786 1.1238 1.4815
C -0.5039 1.5962 1.8830
N -0.3730 2.3653 3.0177
N 0.8692 2.9901 3.2434
C 0.6319 1.2096 1.1647
C 0.5252 0.4089 0.0391
N 1.7121 0.1050 -0.6446
C 1.9023 -0.9354 -1.5264
O 1.0458 -1.7260 -1.8657
N 3.1930 -1.0041 -1.9997
C 3.5982 -1.9593 -2.9295
C 4.9021 -2.0637 -3.4810
N 4.9946 -3.0613 -4.3204
O 3.7465 -3.6497 -4.3417
C 2.9202 -2.9834 -3.5099
C -0.7270 -0.0082 -0.4139
C -1.8528 0.3499 0.3134
C -3.1864 0.0135 -0.2869
N -3.3003 -1.2484 -0.7742
O -4.0938 0.8230 -0.3382
H -4.9781 0.7598 2.0670
H -3.8191 -0.5788 2.0720
H -4.2069 0.2735 3.5807
H -1.2103 2.8702 3.2678
H 0.8139 3.9683 2.9844
H 1.0682 2.9391 4.2322
H 1.5947 1.5563 1.5108
H 2.5331 0.5589 -0.2841
H 3.8233 -0.2430 -1.8266
H 5.7675 -1.4486 -3.2962
H 1.9121 -3.3372 -3.4298
H -0.8114 -0.5597 -1.3338
H -2.5237 -1.8816 -0.7704
H -4.1277 -1.4804 -1.2926

Frequencies (harmonic, cm-1): 18, 24, 30, 45, 58, 76, 80, 105, 114, 136, 162, 168, 172, 210, 221, 237, 257, 259, 271, 278, 292, 320, 340, 362, 372, 403, 412, 429, 480, 529, 563, 585, 591, 601, 608, 626, 648, 654, 655, 691, 734, 755, 759, 795, 814, 822, 826, 868, 878, 881, 920, 929, 944, 964, 1000, 1019, 1035, 1046, 1064, 1094, 1104, 1134, 1147, 1210, 1217, 1231, 1247, 1276, 1292, 1324, 1331, 1343, 1378, 1393, 1406, 1451, 1458, 1477, 1484, 1497, 1550, 1565, 1583, 1624, 1640, 1650, 1682, 1694, 1709, 1752, 1770, 3060, 3143, 3159, 3204, 3243, 3253, 3324, 3476, 3549, 3579, 3603, 3629, 3655, 3743
Zero-point energy: 176.5 kcal/mol
Entropy at 298.15 K (vibrations below 60 cm^-1 counted as 60): 651.9 J/(mol K)
Rotational constants (GHz): 0.526, 0.110, 0.092

NCCOC(=O)NC[N+](=O)[O-], C4H9N3O4

20
NCCOC(=O)NC[N+](=O)[O-]
N 1.1106 2.2948 1.4070
C 1.3967 0.9052 1.7513
C 0.1243 0.2060 2.1626
O -0.8174 0.1837 1.0673
C -0.6255 -0.7903 0.1735
O 0.2079 -1.6589 0.2324
N -1.5546 -0.6852 -0.8401
C -1.2987 -1.3833 -2.0317
N -0.1972 -0.7364 -2.8747
O 0.1019 -1.3403 -3.8881
O 0.2824 0.3150 -2.4931
H 0.5556 2.3272 0.5615
H 1.9698 2.7852 1.2013
H 1.8721 0.3327 0.9496
H 2.0690 0.8915 2.6100
H 0.3187 -0.8148 2.4814
H -0.3842 0.7660 2.9413
H -2.0344 0.1963 -0.8962
H -2.1637 -1.4106 -2.6850
H -0.9333 -2.3837 -1.8304

Frequencies (harmonic, cm-1): 28, 48, 51, 88, 94, 142, 218, 245, 307, 332, 360, 429, 507, 546, 568, 594, 706, 718, 797, 855, 871, 892, 914, 943, 1036, 1102, 1120, 1149, 1196, 1235, 1268, 1306, 1314, 1357, 1361, 1407, 1414, 1444, 1469, 1487, 1512, 1549, 1632, 1662, 1808, 3022, 3082, 3097, 3127, 3162, 3199, 3510, 3593, 3639
Zero-point energy: 99.4 kcal/mol
Entropy at 298.15 K (vibrations below 60 cm^-1 counted as 60): 450.8 J/(mol K)
Rotational constants (GHz): 2.044, 0.616, 0.541

N#C[C@@H]1C[C@@H]1/C=C/C(=O)O, C7H7NO2

17
N#C[C@@H]1C[C@@H]1/C=C/C(=O)O
N -1.9305 -0.0084 2.1547
C -0.8887 -0.4870 1.9976
C 0.4153 -1.0569 1.7936
C 1.5487 -0.1343 1.4314
C 1.0099 -1.0511 0.3807
C 0.2058 -0.5751 -0.7602
C -0.2654 0.6623 -0.9293
C -1.1022 0.9643 -2.1080
O -1.4226 0.1832 -2.9674
O -1.4777 2.2594 -2.1206
H 0.6328 -1.9161 2.4090
H 2.5164 -0.3602 1.8502
H 1.3110 0.9152 1.3540
H 1.6014 -1.9313 0.1764
H -0.0513 -1.3102 -1.5135
H -0.0792 1.4727 -0.2401
H -2.0237 2.3736 -2.9084

Frequencies (harmonic, cm-1): 20, 67, 112, 131, 181, 199, 263, 364, 454, 498, 545, 583, 624, 667, 748, 777, 808, 868, 887, 928, 962, 1000, 1045, 1079, 1092, 1128, 1151, 1166, 1224, 1286, 1329, 1383, 1403, 1428, 1500, 1710, 1802, 2294, 3160, 3172, 3188, 3201, 3210, 3256, 3776
Zero-point energy: 81.0 kcal/mol
Entropy at 298.15 K (vibrations below 60 cm^-1 counted as 60): 409.2 J/(mol K)
Rotational constants (GHz): 2.335, 0.780, 0.680